Distorted molecules, calculated positions (Å) and forces (eV/Å, ±0.009). Atoms in the order of the SMILES, hydrogens last

**O=C(O)[C@H]1C=C([SiH3])C1**

Energy above the relaxed shape: 5.178 eV

| atom | x (Å) | y (Å) | z (Å) | Fx (eV/Å) | Fy (eV/Å) | Fz (eV/Å) |
| --- | --- | --- | --- | --- | --- | --- |
| O1 | -0.652 | -2.232 | -1.575 | 2.007 | -2.080 | -0.007 |
| C2 | -1.297 | -1.264 | -1.322 | 10.291 | 2.199 | -0.679 |
| O3 | -2.464 | -1.240 | -1.353 | -13.578 | -3.452 | -0.595 |
| C4 | -0.747 | 0.143 | -1.099 | 9.825 | -14.213 | 13.568 |
| C5 | -0.809 | 0.473 | 0.384 | 1.752 | -0.183 | 5.163 |
| C6 | 0.625 | 0.459 | 0.710 | -4.280 | 1.578 | -2.694 |
| Si7 | 1.817 | 1.038 | 2.100 | -3.772 | -3.525 | -0.643 |
| C8 | 0.800 | 0.254 | -0.817 | -2.743 | 0.692 | 1.388 |
| H9 | -2.780 | -2.275 | -1.558 | 1.032 | 3.653 | 0.696 |
| H10 | -1.115 | 0.719 | -1.561 | -8.657 | 13.715 | -11.598 |
| H11 | -1.659 | 0.496 | 1.239 | 1.528 | 0.070 | -2.436 |
| H12 | 2.464 | -0.232 | 2.294 | 1.191 | -0.161 | 0.346 |
| H13 | 2.402 | 2.198 | 1.760 | 1.849 | 2.505 | -0.762 |
| H14 | 0.866 | 1.204 | 3.173 | -0.094 | 0.325 | 0.766 |
| H15 | 1.318 | -0.570 | -1.000 | 2.070 | -3.788 | -1.187 |
| H16 | 1.134 | 1.001 | -1.413 | 1.581 | 2.663 | -1.327 |

**O=C1C[C@H](OC(F)(F)F)C(=O)O1**

Energy above the relaxed shape: 3.607 eV

| atom | x (Å) | y (Å) | z (Å) | Fx (eV/Å) | Fy (eV/Å) | Fz (eV/Å) |
| --- | --- | --- | --- | --- | --- | --- |
| O1 | -1.591 | -0.091 | -3.002 | -1.476 | -0.558 | -0.887 |
| C2 | -1.198 | -0.334 | -1.930 | -0.485 | -1.414 | 0.385 |
| C3 | -0.038 | 0.195 | -1.325 | -12.185 | 10.011 | 9.103 |
| C4 | -0.293 | -0.074 | 0.243 | 2.881 | -1.824 | -3.402 |
| O5 | 0.902 | -0.366 | 0.913 | 1.133 | -0.919 | 0.331 |
| C6 | 1.459 | 0.612 | 1.624 | 2.626 | -0.306 | -2.939 |
| F7 | 2.629 | 0.125 | 2.207 | -2.541 | 1.510 | -1.315 |
| F8 | 1.765 | 1.694 | 0.690 | -0.049 | -1.855 | 2.339 |
| F9 | 0.646 | 1.069 | 2.481 | -0.602 | 1.320 | 1.969 |
| C10 | -1.075 | -1.369 | 0.112 | 1.560 | 6.798 | -2.269 |
| O11 | -1.175 | -2.058 | 0.986 | -1.212 | -6.447 | 5.535 |
| O12 | -1.773 | -1.274 | -0.985 | -2.039 | -0.583 | -3.639 |
| H13 | 0.738 | -0.003 | -1.662 | 12.874 | -3.496 | -5.246 |
| H14 | -0.202 | 1.503 | -1.395 | 0.772 | -3.803 | -0.307 |
| H15 | -0.838 | 0.597 | 0.818 | -1.256 | 1.566 | 0.339 |

**C#CCC[SiH2][N+](=O)[O-]**

Energy above the relaxed shape: 0.338 eV

| atom | x (Å) | y (Å) | z (Å) | Fx (eV/Å) | Fy (eV/Å) | Fz (eV/Å) |
| --- | --- | --- | --- | --- | --- | --- |
| C1 | -1.861 | -1.182 | 1.744 | -0.014 | -0.042 | 0.019 |
| C2 | -1.397 | -0.171 | 1.282 | 0.015 | 0.036 | -0.025 |
| C3 | -0.812 | 1.027 | 0.681 | 0.001 | 0.010 | 0.001 |
| C4 | -0.466 | 0.828 | -0.806 | -0.002 | -0.029 | 0.022 |
| Si5 | 0.666 | -0.592 | -1.180 | 0.046 | 0.293 | 0.097 |
| N6 | 2.209 | -0.357 | -0.184 | 1.090 | 3.113 | 1.653 |
| O7 | 2.969 | -1.318 | -0.092 | -0.373 | 0.860 | 0.084 |
| O8 | 2.452 | 0.862 | 0.360 | -0.806 | -4.202 | -1.858 |
| H9 | -2.269 | -2.065 | 2.170 | -0.001 | 0.005 | -0.005 |
| H10 | -1.511 | 1.856 | 0.784 | 0.000 | -0.001 | -0.005 |
| H11 | 0.091 | 1.299 | 1.227 | 0.005 | -0.005 | -0.016 |
| H12 | -1.382 | 0.666 | -1.381 | -0.023 | -0.003 | -0.005 |
| H13 | -0.004 | 1.737 | -1.193 | 0.011 | -0.004 | 0.000 |
| H14 | 1.157 | -0.561 | -2.564 | 0.013 | -0.020 | 0.013 |
| H15 | 0.178 | -1.918 | -0.798 | 0.038 | -0.011 | 0.026 |

**C=CO[C@H](/C=C\c1cccs1)c1ccc(F)cc1**

Energy above the relaxed shape: 7.831 eV

| atom | x (Å) | y (Å) | z (Å) | Fx (eV/Å) | Fy (eV/Å) | Fz (eV/Å) |
| --- | --- | --- | --- | --- | --- | --- |
| C1 | 3.308 | 0.016 | -0.404 | 4.064 | -3.155 | 3.352 |
| C2 | 3.210 | -0.782 | 0.711 | -11.567 | 7.188 | -8.947 |
| O3 | 1.943 | -0.871 | 1.311 | -0.320 | -0.483 | -0.708 |
| C4 | 0.736 | -0.372 | 0.618 | 0.451 | -5.862 | 3.208 |
| C5 | -0.361 | -0.671 | 1.630 | -0.643 | 5.777 | -1.991 |
| C6 | -1.277 | 0.405 | 1.866 | 1.767 | -17.251 | 4.618 |
| C7 | -1.402 | 1.606 | 1.689 | -3.397 | 13.487 | -3.476 |
| C8 | -2.516 | 2.390 | 2.118 | 2.064 | 2.427 | 0.341 |
| C9 | -2.445 | 3.818 | 1.793 | 5.883 | -6.862 | -3.774 |
| C10 | -1.531 | 4.049 | 0.787 | 1.771 | -0.101 | -0.798 |
| S11 | -0.589 | 2.541 | 0.399 | -0.810 | 1.683 | 1.101 |
| C12 | 0.393 | -1.002 | -0.640 | 1.516 | -6.734 | -1.167 |
| C13 | -0.329 | -0.592 | -1.675 | -0.057 | 4.841 | 1.347 |
| C14 | -0.505 | -1.247 | -2.824 | -5.032 | 0.875 | -4.708 |
| C15 | -0.437 | -2.564 | -2.992 | 4.444 | -2.401 | 3.285 |
| F16 | -0.524 | -3.176 | -4.119 | -1.270 | -0.770 | -2.204 |
| C17 | 0.316 | -3.230 | -1.957 | 0.506 | -1.973 | 0.153 |
| C18 | 0.693 | -2.419 | -0.904 | 2.475 | -2.236 | 4.780 |
| H19 | 4.339 | 0.065 | -0.682 | 0.505 | 0.395 | -0.626 |
| H20 | 2.641 | 0.408 | -1.054 | -2.358 | 0.935 | -1.306 |
| H21 | 3.791 | -1.105 | 1.304 | 8.427 | -4.338 | 7.158 |
| H22 | 0.784 | 0.577 | 0.419 | 0.737 | 5.669 | -0.419 |
| H23 | -0.508 | -1.585 | 2.090 | -0.067 | -1.675 | 0.503 |
| H24 | -1.984 | -0.122 | 2.601 | 0.290 | 1.507 | -0.869 |
| H25 | -3.182 | 2.214 | 2.921 | -0.486 | -1.231 | 0.530 |
| H26 | -3.125 | 4.428 | 1.984 | -5.627 | 5.314 | 2.209 |
| H27 | -1.172 | 4.999 | 0.236 | -0.963 | -1.728 | 1.132 |
| H28 | -0.614 | 0.443 | -1.578 | -0.552 | 0.383 | -0.627 |
| H29 | -1.233 | -0.855 | -3.624 | 1.550 | 0.360 | 1.065 |
| H30 | 0.707 | -4.424 | -1.944 | -1.438 | 3.629 | -0.328 |
| H31 | 1.340 | -3.087 | 0.029 | -1.864 | 2.328 | -2.838 |

**C=CO[C@H](/C=C\CC(=O)O)[C@@H]1CO1**

Energy above the relaxed shape: 0.387 eV

| atom | x (Å) | y (Å) | z (Å) | Fx (eV/Å) | Fy (eV/Å) | Fz (eV/Å) |
| --- | --- | --- | --- | --- | --- | --- |
| C1 | -1.840 | -0.051 | -2.009 | -0.300 | -0.152 | -1.842 |
| C2 | -0.703 | -0.225 | -2.695 | 0.790 | -0.256 | -0.392 |
| O3 | 0.580 | -0.331 | -2.166 | -0.982 | -0.028 | -1.061 |
| C4 | 0.688 | -0.211 | -0.778 | -0.287 | -0.434 | 1.240 |
| C5 | 0.493 | 1.221 | -0.350 | -0.273 | 0.477 | 0.776 |
| C6 | 0.141 | 1.647 | 0.883 | 0.160 | -1.054 | -0.884 |
| C7 | -0.173 | 0.782 | 2.064 | 1.560 | -1.019 | 0.517 |
| C8 | -1.633 | 0.776 | 2.389 | 2.181 | -1.252 | -2.631 |
| O9 | -2.130 | 1.445 | 3.183 | -2.166 | 2.868 | 3.860 |
| O10 | -2.335 | 0.011 | 1.568 | -0.322 | -1.366 | -1.211 |
| C11 | 2.077 | -0.709 | -0.433 | -0.533 | -0.126 | -0.010 |
| C12 | 2.297 | -2.112 | -0.113 | -0.968 | -0.898 | -0.798 |
| O13 | 2.262 | -1.165 | 0.917 | -0.154 | 0.776 | 0.362 |
| H14 | -2.758 | -0.020 | -2.626 | 0.641 | 0.009 | 0.663 |
| H15 | -1.899 | 0.049 | -0.958 | -0.087 | 0.105 | 0.758 |
| H16 | -0.655 | -0.344 | -3.806 | -0.103 | 0.194 | 1.262 |
| H17 | -0.039 | -0.891 | -0.261 | 0.414 | 0.499 | -0.396 |
| H18 | 0.676 | 1.964 | -1.128 | 0.013 | -0.196 | 0.187 |
| H19 | 0.055 | 2.680 | 1.078 | -0.056 | 1.129 | -0.061 |
| H20 | 0.405 | 1.121 | 2.962 | -0.713 | -0.070 | -0.746 |
| H21 | 0.195 | -0.236 | 1.866 | -0.311 | 0.242 | 0.076 |
| H22 | -3.267 | 0.076 | 1.797 | -0.055 | 0.160 | 0.143 |
| H23 | 2.869 | -0.120 | -0.860 | 0.369 | 0.099 | 0.091 |
| H24 | 1.452 | -2.830 | -0.180 | 0.533 | 0.627 | 0.179 |
| H25 | 3.254 | -2.530 | -0.310 | 0.650 | -0.331 | -0.080 |

**N#CC(=O)/C=C\[C@H](O)CO**

Energy above the relaxed shape: 2.943 eV

| atom | x (Å) | y (Å) | z (Å) | Fx (eV/Å) | Fy (eV/Å) | Fz (eV/Å) |
| --- | --- | --- | --- | --- | --- | --- |
| N1 | -0.195 | -4.402 | 1.688 | 0.676 | 5.777 | -2.705 |
| C2 | -0.127 | -3.284 | 1.172 | -1.944 | -6.467 | 3.012 |
| C3 | -0.317 | -1.943 | 0.654 | -0.947 | 1.184 | -3.020 |
| O4 | -1.373 | -1.569 | 0.006 | 3.733 | -1.297 | 2.735 |
| C5 | 1.007 | -1.254 | 0.754 | -0.314 | 2.523 | 1.398 |
| C6 | 1.151 | 0.048 | 0.218 | 2.972 | -5.030 | 4.659 |
| C7 | 0.301 | 0.718 | -0.604 | -2.034 | 2.036 | -7.036 |
| O8 | 1.218 | 1.617 | -1.378 | -2.033 | 0.567 | -0.776 |
| C9 | -0.770 | 1.609 | -0.057 | 4.793 | 2.307 | 4.320 |
| O10 | -1.444 | 2.383 | -0.878 | -3.755 | -0.108 | -4.487 |
| H11 | 1.742 | -1.663 | 1.604 | -1.599 | 0.926 | -2.387 |
| H12 | 2.074 | 0.552 | 0.480 | 0.012 | 0.063 | -0.155 |
| H13 | -0.191 | -0.052 | -1.390 | 0.798 | 1.584 | 1.617 |
| H14 | 0.614 | 2.266 | -1.877 | 1.276 | -1.476 | 1.172 |
| H15 | -1.311 | 1.047 | 0.602 | -1.921 | -1.325 | 1.807 |
| H16 | -0.110 | 2.512 | 0.674 | -1.754 | -2.820 | -1.815 |
| H17 | -2.137 | 1.831 | -1.429 | 2.042 | 1.557 | 1.664 |

**C[S@](=O)/C=C/[C@H]1C[C@H]1[C@@H]1CO1**

Energy above the relaxed shape: 4.149 eV

| atom | x (Å) | y (Å) | z (Å) | Fx (eV/Å) | Fy (eV/Å) | Fz (eV/Å) |
| --- | --- | --- | --- | --- | --- | --- |
| C1 | 0.419 | -2.260 | 3.240 | -7.803 | -7.383 | 1.839 |
| S2 | 0.020 | -2.546 | 1.539 | -10.619 | -0.628 | 5.141 |
| O3 | 1.167 | -2.717 | 0.835 | 7.943 | 0.366 | -4.773 |
| C4 | -0.909 | -0.967 | 1.407 | 6.018 | -0.390 | -4.108 |
| C5 | -0.313 | -0.179 | 0.402 | 0.718 | -5.296 | 2.738 |
| C6 | -0.966 | 0.942 | 0.053 | -3.495 | 7.353 | -1.178 |
| C7 | -0.046 | 2.193 | -0.363 | 2.746 | 2.249 | 2.827 |
| C8 | -0.811 | 1.526 | -1.343 | -2.779 | 1.342 | -1.982 |
| C9 | -0.212 | 0.788 | -2.487 | -2.410 | -2.895 | 3.435 |
| C10 | 1.266 | 0.517 | -2.614 | -1.986 | -0.292 | -0.725 |
| O11 | 0.438 | 1.470 | -3.366 | 2.572 | 2.003 | -3.791 |
| H12 | 0.893 | -3.140 | 3.577 | 0.862 | -0.830 | 0.424 |
| H13 | 0.958 | -1.529 | 3.166 | 5.968 | 8.267 | 0.302 |
| H14 | -0.560 | -2.172 | 3.923 | 2.132 | 0.266 | -1.781 |
| H15 | -1.867 | -0.953 | 1.784 | -1.807 | 0.383 | 0.854 |
| H16 | 0.650 | -0.498 | -0.191 | -1.922 | 0.481 | 1.640 |
| H17 | -1.953 | 1.373 | 0.601 | 2.469 | -1.681 | -1.163 |
| H18 | -0.273 | 3.300 | -0.006 | 0.235 | -2.657 | -0.716 |
| H19 | 1.086 | 1.964 | -0.290 | -2.047 | 0.396 | -0.090 |
| H20 | -1.716 | 2.184 | -1.699 | 1.534 | -1.578 | 0.604 |
| H21 | -1.006 | 0.086 | -2.823 | 0.961 | -0.182 | -0.309 |
| H22 | 1.543 | -0.433 | -3.150 | 0.085 | 1.463 | 0.639 |
| H23 | 1.874 | 1.135 | -1.978 | 0.623 | -0.757 | 0.174 |

**OCCC(O)(O)C[SiH3]**

Energy above the relaxed shape: 6.313 eV

| atom | x (Å) | y (Å) | z (Å) | Fx (eV/Å) | Fy (eV/Å) | Fz (eV/Å) |
| --- | --- | --- | --- | --- | --- | --- |
| O1 | 1.190 | 1.461 | 2.100 | -1.145 | -0.442 | -0.374 |
| C2 | 0.087 | 0.520 | 2.387 | 1.957 | -0.369 | -0.500 |
| C3 | -0.648 | 0.347 | 1.103 | -6.564 | 0.671 | 1.423 |
| C4 | 0.086 | -0.213 | -0.026 | -3.362 | 0.578 | -3.504 |
| O5 | 0.646 | -1.404 | 0.235 | -28.224 | 10.333 | 27.694 |
| O6 | 0.904 | 0.750 | -0.466 | 2.709 | 1.208 | -0.783 |
| C7 | -0.982 | -0.453 | -1.340 | 1.364 | 5.548 | 3.487 |
| Si8 | -0.018 | -0.748 | -2.731 | 2.146 | -0.205 | -5.016 |
| H9 | 1.857 | 1.484 | 2.776 | 0.077 | -0.297 | 0.496 |
| H10 | 0.449 | -0.448 | 2.619 | 1.115 | -0.987 | 0.260 |
| H11 | -0.404 | 0.791 | 3.283 | -1.209 | 0.936 | 0.394 |
| H12 | -1.699 | -0.360 | 1.184 | 2.943 | 1.752 | 0.550 |
| H13 | -1.137 | 1.392 | 0.871 | 1.156 | -2.000 | -0.246 |
| H14 | 1.133 | -1.603 | -0.205 | 29.128 | -11.624 | -26.600 |
| H15 | 1.323 | 1.123 | 0.330 | 0.182 | 0.193 | -0.354 |
| H16 | -1.529 | -1.235 | -1.039 | -2.604 | -2.576 | 0.897 |
| H17 | -1.534 | 0.574 | -1.526 | 0.656 | -2.265 | 0.589 |
| H18 | 1.272 | -1.512 | -2.551 | -0.620 | -0.045 | 0.177 |
| H19 | 0.442 | 0.475 | -3.506 | -0.188 | -0.286 | 0.689 |
| H20 | -0.880 | -1.364 | -3.839 | 0.482 | -0.123 | 0.720 |